## Tautomers, computed (gas phase, 298.15 K, machine-learned potential, ±2 kJ/mol)

tautomer A: tautomer B | ΔH (A to B) (kJ/mol) | ΔG (A to B) (kJ/mol) | B at equilibrium (%)
- CC(C)CNC(O)C(=N)C(C)(C)C: CC(C)CNC(=O)C(N)C(C)(C)C | -109.2 | -107.7 | >99
- CC(C)CNC(O)=C(N)C(C)(C)C: CC(C)CNC(=O)C(N)C(C)(C)C | -128.2 | -127.0 | >99
- CC(C)CN=C(O)C(N)C(C)(C)C: CC(C)CNC(=O)C(N)C(C)(C)C | -56.5 | -56.2 | >99
- CC(=C1C=C(C(C)(C)C)NC=N1)c1ccnnn1: CC(c1cc(C(C)(C)C)ncn1)c1ccnnn1 | -64.9 | -61.9 | >99
- CC(=C1C=C(C(C)(C)C)N=CN1)c1ccnnn1: CC(c1cc(C(C)(C)C)ncn1)c1ccnnn1 | -17.8 | -18.9 | >99
- C=C(C1=CC=NNN1)c1cc(C(C)(C)C)ncn1: CC(c1cc(C(C)(C)C)ncn1)c1ccnnn1 | -120.1 | -120.7 | >99
- C=C(C1=NNNC=C1)c1cc(C(C)(C)C)ncn1: CC(c1cc(C(C)(C)C)ncn1)c1ccnnn1 | -124.1 | -123.8 | >99
- C=C(O)N=CCCc1ccccc1: CC(=O)NC=CCc1ccccc1 | -92.3 | -94.0 | >99
- CC(O)=NC=CCc1ccccc1: CC(=O)NC=CCc1ccccc1 | -51.0 | -51.0 | >99
- CC(=O)N=CCCc1ccccc1: CC(=O)NC=CCc1ccccc1 | -28.7 | -29.7 | >99
- C=C(O)NC=CCc1ccccc1: CC(=O)NC=CCc1ccccc1 | -105.4 | -104.3 | >99